## Bonds broken and formed (calculated, gas phase, 298.15 K, bond dissociation enthalpies in kJ/mol, ±2 kJ/mol)

CCc1ncc(OC)cn1 + CCl → CCCc1ncc(OC)cn1 + Cl
Broken: C-H in CCc1ncc(OC)cn1 426.4, C-Cl in CCl 349.7
Formed: C-C in CCCc1ncc(OC)cn1 377.1, H-Cl in Cl 431.1
ΔH = 776.1 - 808.2 = -32.1 kJ/mol